Interaction energies of N[C@@H]1C=CC1 and CO, N···H, computed (isolated molecules, molecules kept rigid in the shapes that they have in contact, zero with the same shapes far apart, machine-learned potential, ±0.1 kcal/mol)

distance (Å): energy (kcal/mol)
1.53: -2.9
1.73: -7.0
1.93: -7.9
2.13: -7.4
2.33: -6.5
2.63: -4.9
2.93: -3.6
3.43: -2.1
3.93: -1.3
4.93: -0.6
5.93: -0.3
7.93: -0.1